Reaction enthalpies from bond strengths, calculated (gas phase, 298.15 K, bond dissociation enthalpies in kJ/mol, ±2 kJ/mol)

N#Cc1ccc(CC(=O)C=CF)cc1 + [H][H] → N#Cc1ccc(CC=O)cc1 + C=CF
Broken: C-C in N#Cc1ccc(CC(=O)C=CF)cc1 416.5, H-H in [H][H] 435.4
Formed: C-H in N#Cc1ccc(CC=O)cc1 373.4, C-H in C=CF 482.2
ΔH = 851.9 - 855.6 = -3.7 kJ/mol

NC(=O)c1nnc[nH]1 + Cl → NCl + O=Cc1nnc[nH]1
Broken: N-C in NC(=O)c1nnc[nH]1 446.9, Cl-H in Cl 431.1
Formed: N-Cl in NCl 256.4, C-H in O=Cc1nnc[nH]1 396.2
ΔH = 878.0 - 652.6 = 225.4 kJ/mol

CNC(=O)CCC(=O)O + CCl → CNC(=O)C(C)CC(=O)O + Cl
Broken: C-H in CNC(=O)CCC(=O)O 394.4, C-Cl in CCl 349.7
Formed: C-C in CNC(=O)C(C)CC(=O)O 351.0, H-Cl in Cl 431.1
ΔH = 744.1 - 782.1 = -38.0 kJ/mol